Distorted molecules, calculated positions (bohr) and forces (hartree/bohr, ±0.00018). Atoms in the order of the SMILES, hydrogens last

CC(=O)[C@@H](Cl)CCOC(F)(F)F

Energy above the relaxed shape: 0.1048 hartree

C1: at (0.846, -3.207, -5.185); force (-0.1189, -0.0568, -0.1736)
C2: at (2.096, -2.583, -3.155); force (-0.0866, 0.0814, 0.1462)
O3: at (4.168, -2.899, -2.721); force (0.1380, -0.0179, 0.0314)
C4: at (0.197, -1.132, -0.892); force (-0.0152, -0.0490, -0.0847)
Cl5: at (-2.054, -3.816, 0.095); force (0.0170, 0.0265, -0.0064)
C6: at (1.648, -0.329, 1.259); force (0.0302, -0.0199, 0.0169)
C7: at (0.110, 1.054, 3.086); force (-0.0370, 0.0160, 0.0177)
O8: at (-1.304, 3.185, 1.819); force (0.0567, -0.0391, -0.0189)
C9: at (-2.770, 4.596, 3.173); force (0.0557, -0.0299, 0.0969)
F10: at (-3.680, 6.297, 1.886); force (-0.0427, 0.0671, -0.0517)
F11: at (-4.456, 3.304, 4.409); force (-0.0443, -0.0245, 0.0048)
F12: at (-1.516, 5.713, 5.256); force (0.0071, 0.0019, -0.0227)
H13: at (-1.030, -4.447, -4.824); force (0.0528, 0.0160, -0.0049)
H14: at (-0.216, -1.662, -6.192); force (0.0168, -0.0022, 0.0148)
H15: at (2.260, -3.922, -6.618); force (-0.0252, -0.0050, 0.0123)
H16: at (-1.012, 0.196, -2.055); force (0.0128, -0.0102, 0.0267)
H17: at (3.203, 0.958, 0.790); force (0.0011, -0.0097, -0.0106)
H18: at (2.485, -2.198, 2.139); force (-0.0131, 0.0425, -0.0108)
H19: at (1.339, 1.642, 4.560); force (0.0036, 0.0218, 0.0133)
H20: at (-1.336, -0.088, 3.919); force (-0.0087, -0.0090, 0.0033)

Bond to hydrogen, length, relaxed length, force on H away from its neighbour:
C1–H13 2.278 2.057 -0.0530
C1–H14 2.128 2.059 -0.0170
C1–H15 2.136 2.050 -0.0233
C4–H16 2.140 2.057 -0.0281
C6–H17 2.072 2.061 -0.0028
C6–H18 2.229 2.058 -0.0448
C7–H19 2.007 2.057 0.0184
C7–H20 2.022 2.056 0.0127

COC(=O)/C=C\C=C\c1ccncc1

Energy above the relaxed shape: 0.1782 hartree

C1: at (-2.570, -7.113, -6.097); force (-0.0153, -0.2405, 0.1526)
O2: at (-3.669, -6.316, -3.967); force (-0.0561, 0.0492, 0.0886)
C3: at (-2.461, -4.340, -2.438); force (0.0446, -0.0749, -0.1452)
O4: at (-0.519, -3.667, -3.350); force (0.0421, 0.0273, 0.0037)
C5: at (-3.718, -3.539, -0.435); force (-0.1311, 0.0373, 0.1206)
C6: at (-3.323, -1.530, 1.268); force (0.0302, -0.0490, -0.0589)
C7: at (-1.038, -0.067, 0.977); force (-0.0671, 0.0382, 0.0955)
C8: at (-0.516, 1.879, 2.580); force (-0.0135, -0.0539, -0.0375)
C9: at (1.577, 3.465, 2.438); force (-0.0115, 0.0593, 0.0783)
C10: at (3.346, 3.336, 0.679); force (0.0807, 0.1043, 0.0713)
C11: at (5.572, 5.046, 1.085); force (-0.0729, -0.0438, -0.0394)
N12: at (5.685, 6.783, 2.746); force (0.0281, 0.0416, 0.0010)
C13: at (3.728, 7.188, 4.228); force (-0.0339, -0.0773, 0.0041)
C14: at (1.780, 5.486, 4.466); force (0.0235, -0.0362, -0.0872)
H15: at (-3.718, -8.843, -6.841); force (0.0167, 0.0370, 0.0108)
H16: at (-0.703, -7.952, -5.540); force (-0.0085, -0.0006, -0.0074)
H17: at (-2.141, -6.043, -7.280); force (0.0510, 0.1845, -0.1900)
H18: at (-5.723, -4.420, -0.274); force (0.0400, 0.0101, 0.0003)
H19: at (-4.735, -1.341, 2.702); force (-0.0002, 0.0104, 0.0072)
H20: at (0.060, -0.292, -0.467); force (0.0593, -0.0253, -0.0876)
H21: at (-1.769, 1.934, 4.038); force (-0.0307, 0.0160, 0.0461)
H22: at (3.466, 2.100, -0.652); force (0.0021, -0.0749, -0.0841)
H23: at (6.728, 5.235, -0.497); force (0.0355, -0.0079, -0.0167)
H24: at (3.776, 8.438, 5.630); force (0.0137, 0.0637, 0.0480)
H25: at (0.351, 5.618, 5.785); force (-0.0268, 0.0052, 0.0259)

Bond to hydrogen, length, relaxed length, force on H away from its neighbour:
C1–H15 2.206 2.049 -0.0414
C1–H16 2.121 2.053 -0.0092
C1–H17 1.652 2.053 0.2688
C5–H18 2.196 2.040 -0.0406
C6–H19 2.021 2.049 0.0062
C7–H20 1.828 2.040 0.1079
C8–H21 1.923 2.050 0.0554
C10–H22 1.820 2.043 0.1125
C11–H23 1.968 2.048 0.0335
C13–H24 1.879 2.046 0.0785
C14–H25 1.949 2.045 0.0375